# Calculated heats of reaction (gas phase, 298.15 K, ±0.03 eV)

{"reaction": "O=CCC=C=C[N+](=O)[O-] + BrBr (bromine) → O=CCC=C(Br)C(Br)[N+](=O)[O-]", "type": "addition of bromine to the C=C bond", "heat_of_reaction_ev": -1.471, "gibbs_energy_of_reaction_ev": -0.953}
{"reaction": "O=CCC=C=C[N+](=O)[O-] + C=CC=C (1,3-butadiene) → O=CCC1CC=CCC1=C[N+](=O)[O-]", "type": "Diels-Alder reaction with 1,3-butadiene", "heat_of_reaction_ev": -2.351, "gibbs_energy_of_reaction_ev": -1.676}
{"reaction": "O=CCC=C=C[N+](=O)[O-] + CO (methanol) → COC(O)CC=C=C[N+](=O)[O-]", "type": "addition of methanol to the carbonyl group", "heat_of_reaction_ev": -0.575, "gibbs_energy_of_reaction_ev": -0.015}
{"reaction": "O=CCC=C=C[N+](=O)[O-] + [H][H] (hydrogen) → O=CCC=CC[N+](=O)[O-]", "type": "hydrogenation of the C=C bond", "heat_of_reaction_ev": -1.869, "gibbs_energy_of_reaction_ev": -1.486}
{"reaction": "O=CCC=C=C[N+](=O)[O-] + O (water) → O=[N+]([O-])C=C=CCC(O)O", "type": "hydration of the carbonyl group", "heat_of_reaction_ev": -0.496, "gibbs_energy_of_reaction_ev": 0.048}
{"reaction": "O=CCC=C=C[N+](=O)[O-] + C (methane) → CC=C=C[N+](=O)[O-] + CC=O (acetaldehyde)", "type": "exchange of groups with methane", "heat_of_reaction_ev": 0.028, "gibbs_energy_of_reaction_ev": -0.067}
{"reaction": "O=CCC=C=C[N+](=O)[O-] + [H][H] (hydrogen) → O=[N+]([O-])C=C=CCCO", "type": "hydrogenation of the C=O bond", "heat_of_reaction_ev": -0.894, "gibbs_energy_of_reaction_ev": -0.474}
{"reaction": "O=CCC=C=C[N+](=O)[O-] + BrBr (bromine) → O=CCC(Br)C(Br)=C[N+](=O)[O-]", "type": "addition of bromine to the C=C bond", "heat_of_reaction_ev": -1.447, "gibbs_energy_of_reaction_ev": -0.909}
{"reaction": "O=[N+]([O-])CC=C=CCO + [H][H] (hydrogen) → O=[N+]([O-])CCC=CCO", "type": "hydrogenation of the C=C bond", "heat_of_reaction_ev": -1.810, "gibbs_energy_of_reaction_ev": -1.426}
{"reaction": "O=[N+]([O-])CC=C=CCO + C (methane) → CC=C=CC[N+](=O)[O-] + CO (methanol)", "type": "exchange of groups with methane", "heat_of_reaction_ev": 0.206, "gibbs_energy_of_reaction_ev": 0.105}
{"reaction": "O=[N+]([O-])CC=C=CCO + BrBr (bromine) → O=[N+]([O-])CC=C(Br)C(Br)CO", "type": "addition of bromine to the C=C bond", "heat_of_reaction_ev": -1.677, "gibbs_energy_of_reaction_ev": -1.162}
{"reaction": "O=[N+]([O-])CC=C=CCO + 3 [H][H] (hydrogen) → NCC=C=CCO + 2 O (water)", "type": "reduction of the nitro group with hydrogen", "heat_of_reaction_ev": -4.536, "gibbs_energy_of_reaction_ev": -4.411}
{"reaction": "O=[N+]([O-])CC=C=CCO + ClCl (chlorine) → O=[N+]([O-])C(Cl)C=C=CCO + Cl (hydrogen chloride)", "type": "chlorination of a saturated carbon", "heat_of_reaction_ev": -1.051, "gibbs_energy_of_reaction_ev": -1.040}
{"reaction": "O=[N+]([O-])CC=C=CCO → O=CC=C=CC[N+](=O)[O-] + [H][H] (hydrogen)", "type": "loss of hydrogen from the alcohol", "heat_of_reaction_ev": 0.664, "gibbs_energy_of_reaction_ev": 0.285}
{"reaction": "O=[N+]([O-])CC=C=CCO + [H][H] (hydrogen) → O=[N+]([O-])CC=CCCO", "type": "hydrogenation of the C=C bond", "heat_of_reaction_ev": -1.821, "gibbs_energy_of_reaction_ev": -1.391}
{"reaction": "O=[N+]([O-])CC=C=CCO + ClCl (chlorine) → O=[N+]([O-])CC=C=CC(O)Cl + Cl (hydrogen chloride)", "type": "chlorination of a saturated carbon", "heat_of_reaction_ev": -1.415, "gibbs_energy_of_reaction_ev": -1.373}
{"reaction": "OCC=C=CCB(O)O + BrBr (bromine) → OCC(Br)C(Br)=CCB(O)O", "type": "addition of bromine to the C=C bond", "heat_of_reaction_ev": -1.765, "gibbs_energy_of_reaction_ev": -1.230}
{"reaction": "OCC=C=CCB(O)O + O (water) → OCC=CC(O)CB(O)O", "type": "addition of water to the C=C bond", "heat_of_reaction_ev": -0.758, "gibbs_energy_of_reaction_ev": -0.298}
{"reaction": "OCC=C=CCB(O)O + Br (hydrogen bromide) → OCC=CC(Br)CB(O)O", "type": "addition of hydrogen bromide to the C=C bond", "heat_of_reaction_ev": -1.074, "gibbs_energy_of_reaction_ev": -0.626}
{"reaction": "OCC=C=CCB(O)O + Br (hydrogen bromide) → OCC=C(Br)CCB(O)O", "type": "addition of hydrogen bromide to the C=C bond", "heat_of_reaction_ev": -1.031, "gibbs_energy_of_reaction_ev": -0.589}
{"reaction": "OCC=C=CCB(O)O + [H][H] (hydrogen) → OCCC=CCB(O)O", "type": "hydrogenation of the C=C bond", "heat_of_reaction_ev": -1.613, "gibbs_energy_of_reaction_ev": -1.264}
{"reaction": "OCC=C=CCB(O)O + Cl (hydrogen chloride) → OCC(Cl)C=CCB(O)O", "type": "addition of hydrogen chloride to the C=C bond", "heat_of_reaction_ev": -1.138, "gibbs_energy_of_reaction_ev": -0.657}
{"reaction": "OCC=C=CCB(O)O → O=CC=C=CCB(O)O + [H][H] (hydrogen)", "type": "loss of hydrogen from the alcohol", "heat_of_reaction_ev": 0.707, "gibbs_energy_of_reaction_ev": 0.306}
{"reaction": "OCC=C=CCB(O)O + C=CC=C (1,3-butadiene) → OCC1CC=CCC1=CCB(O)O", "type": "Diels-Alder reaction with 1,3-butadiene", "heat_of_reaction_ev": -2.122, "gibbs_energy_of_reaction_ev": -1.481}